Calculated bond dissociation enthalpies (isolated molecules, 298.15 K, ±2 kJ/mol)

O=C(CC1CC1)OCCl

bond: radicals formed | bond dissociation enthalpy (kJ/mol)
C-Cl: [CH2]OC(=O)CC1CC1 + chlorine atom, [Cl] | 338.6
C-O: [O]C(=O)CC1CC1 + [CH2]Cl | 353.6
C-H: O=C([CH]C1CC1)OCCl + hydrogen atom, [H] | 376.3
C-C: O=[C]OCCl + [CH2]C1CC1 | 376.7
C-C: [CH2]C(=O)OCCl + [CH]1CC1 | 389.7
C-O: O=[C]CC1CC1 + [O]CCl | 397.2
C-H: O=C(CC1CC1)O[CH]Cl + hydrogen atom, [H] | 405.7
C-H: O=C(C[C]1CC1)OCCl + hydrogen atom, [H] | 447.3
C-H: O=C(CC1[CH]C1)OCCl + hydrogen atom, [H] | 456.0

O=C(CC1CC1)OCF

C-H: O=C([CH]C1CC1)OCF + hydrogen atom, [H] | 376.1
C-C: O=[C]OCF + [CH2]C1CC1 | 380.5
C-O: [O]C(=O)CC1CC1 + [CH2]F | 392.6
C-O: O=[C]CC1CC1 + [O]CF | 396.2
C-C: [CH2]C(=O)OCF + [CH]1CC1 | 396.6
C-H: O=C(CC1CC1)O[CH]F + hydrogen atom, [H] | 425.1
C-H: O=C(C[C]1CC1)OCF + hydrogen atom, [H] | 447.3
C-H: O=C(CC1[CH]C1)OCF + hydrogen atom, [H] | 455.8
C-F: [CH2]OC(=O)CC1CC1 + fluorine atom, [F] | 481.5

O=C(CC1CC1)OCc1ccccc1

C-O: [O]C(=O)CC1CC1 + benzyl radical, [CH2]c1ccccc1 | 319.4
C-H: O=C(CC1CC1)O[CH]c1ccccc1 + hydrogen atom, [H] | 360.8
C-C: O=[C]OCc1ccccc1 + [CH2]C1CC1 | 377.8
C-H: O=C([CH]C1CC1)OCc1ccccc1 + hydrogen atom, [H] | 377.9
C-C: [CH2]C(=O)OCc1ccccc1 + [CH]1CC1 | 396.8
C-O: O=[C]CC1CC1 + [O]Cc1ccccc1 | 418.3
C-C: [CH2]OC(=O)CC1CC1 + phenyl radical, [c]1ccccc1 | 425.9
C-H: O=C(C[C]1CC1)OCc1ccccc1 + hydrogen atom, [H] | 449.0
C-H: O=C(CC1[CH]C1)OCc1ccccc1 + hydrogen atom, [H] | 456.9
C-H: O=C(CC1CC1)OCc1c[c]ccc1 + hydrogen atom, [H] | 471.3
C-H: O=C(CC1CC1)OCc1cc[c]cc1 + hydrogen atom, [H] | 471.7
C-H: O=C(CC1CC1)OCc1[c]cccc1 + hydrogen atom, [H] | 471.8

O=C(CC1CO1)OCOC(F)(F)F

C-O: [O]C(=O)CC1CO1 + [CH2]OC(F)(F)F | 382.4
C-C: O=[C]OCOC(F)(F)F + [CH2]C1CO1 | 382.5
C-C: [CH2]C(=O)OCOC(F)(F)F + [CH]1CO1 | 383.4
C-H: O=C([CH]C1CO1)OCOC(F)(F)F + hydrogen atom, [H] | 387.1
C-O: O=[C]CC1CO1 + [O]COC(F)(F)F | 406.1
C-O: [CH2]OC(=O)CC1CO1 + [O]C(F)(F)F | 413.9
C-O: [O]COC(=O)CC1CO1 + F[C](F)F | 421.6
C-H: O=C(CC1CO1)O[CH]OC(F)(F)F + hydrogen atom, [H] | 425.3
C-H: O=C(C[C]1CO1)OCOC(F)(F)F + hydrogen atom, [H] | 434.2
C-H: O=C(CC1[CH]O1)OCOC(F)(F)F + hydrogen atom, [H] | 436.1
C-F: O=C(CC1CO1)OCO[C](F)F + fluorine atom, [F] | 534.9

O=C(CCCO)OCC1CO1

C-O: [O]C(=O)CCCO + [CH2]C1CO1 | 361.7
C-C: [CH2]C(=O)OCC1CO1 + [CH2]CO | 365.9
C-C: [CH2]CC(=O)OCC1CO1 + [CH2]O | 367.2
C-H: O=C(CC[CH]O)OCC1CO1 + hydrogen atom, [H] | 390.7
C-H: O=C(CCCO)O[CH]C1CO1 + hydrogen atom, [H] | 395.3
C-H: O=C([CH]CCO)OCC1CO1 + hydrogen atom, [H] | 395.6
C-C: [CH2]OC(=O)CCCO + [CH]1CO1 | 396.9
C-C: O=[C]OCC1CO1 + [CH2]CCO | 398.9
C-O: [CH2]CCC(=O)OCC1CO1 + hydroxyl radical, [OH] | 399.3
C-H: O=C(C[CH]CO)OCC1CO1 + hydrogen atom, [H] | 415.6
C-O: O=[C]CCCO + [O]CC1CO1 | 421.6
C-H: O=C(CCCO)OCC1[CH]O1 + hydrogen atom, [H] | 435.5
C-H: O=C(CCCO)OC[C]1CO1 + hydrogen atom, [H] | 436.2
O-H: [O]CCCC(=O)OCC1CO1 + hydrogen atom, [H] | 439.4

O=C(CCF)OC[SiH3]

C-Si: [CH2]OC(=O)CCF + [SiH3] | 341.8
C-O: [O]C(=O)CCF + [CH2][SiH3] | 348.5
C-C: [CH2]C(=O)OC[SiH3] + [CH2]F | 366.3
Si-H: O=C(CCF)OC[SiH2] + hydrogen atom, [H] | 388.8
C-O: O=[C]CCF + [O]C[SiH3] | 390.5
C-H: O=C(CCF)O[CH][SiH3] + hydrogen atom, [H] | 392.0
C-C: O=[C]OC[SiH3] + [CH2]CF | 392.3
C-H: O=C([CH]CF)OC[SiH3] + hydrogen atom, [H] | 401.0
C-H: O=C(C[CH]F)OC[SiH3] + hydrogen atom, [H] | 419.6
C-F: [CH2]CC(=O)OC[SiH3] + fluorine atom, [F] | 469.5

O=C(CCO)OCBr

C-Br: [CH2]OC(=O)CCO + bromine atom, [Br] | 284.5
C-C: [CH2]C(=O)OCBr + [CH2]O | 355.4
C-O: [O]C(=O)CCO + [CH2]Br | 369.0
C-H: O=C(C[CH]O)OCBr + hydrogen atom, [H] | 399.6
C-O: [CH2]CC(=O)OCBr + hydroxyl radical, [OH] | 402.0
C-H: O=C([CH]CO)OCBr + hydrogen atom, [H] | 402.2
C-C: O=[C]OCBr + [CH2]CO | 406.1
C-O: O=[C]CCO + [O]CBr | 407.5
C-H: O=C(CCO)O[CH]Br + hydrogen atom, [H] | 417.3
O-H: [O]CCC(=O)OCBr + hydrogen atom, [H] | 450.3

O=C(CCO)OC[N+](=O)[O-]

C-N: [CH2]OC(=O)CCO + O=[N+][O-] | 245.6
C-C: [CH2]C(=O)OC[N+](=O)[O-] + [CH2]O | 355.8
C-O: [O]C(=O)CCO + [CH2][N+](=O)[O-] | 372.2
C-O: [CH2]CC(=O)OC[N+](=O)[O-] + hydroxyl radical, [OH] | 401.3
C-H: O=C(C[CH]O)OC[N+](=O)[O-] + hydrogen atom, [H] | 401.5
C-H: O=C([CH]CO)OC[N+](=O)[O-] + hydrogen atom, [H] | 403.1
C-C: O=[C]OC[N+](=O)[O-] + [CH2]CO | 416.2
C-H: O=C(CCO)O[CH][N+](=O)[O-] + hydrogen atom, [H] | 417.6
C-O: O=[C]CCO + [O]C[N+](=O)[O-] | 418.2
O-H: [O]CCC(=O)OC[N+](=O)[O-] + hydrogen atom, [H] | 449.2